# Heats of reaction (calculated, isolated molecules, 298.15 K, machine-learned potential, ±3 kJ/mol)

reaction	reaction enthalpy (kJ/mol)	ΔG (kJ/mol)	log10 K
COc1ccc2cccc(C(N)=O)c2c1 + O[N+](=O)[O-] ⇌ COc1ccc2cccc(C(N)=O)c2c1[N+](=O)[O-] + O	-77	-69	12.0
CC(C)(C)C(O)=CC(=O)Cc1ccco1 + C ⇌ CC(=O)C=C(O)C(C)(C)C + Cc1ccco1	7	-7	1.2
Sc1coc(C2CC2)n1 + O[N+](=O)[O-] ⇌ O=[N+]([O-])c1oc(C2CC2)nc1S + O	-111	-102	17.8
C1Cc2nn[nH]c2CO1 + ClCl ⇌ ClC1Cc2nn[nH]c2CO1 + Cl	-137	-134	23.5
C#CCCN(C=O)CCN + C ⇌ C#CCCN(C=O)CC + CN	26	13	-2.2